## Conformers (calculated, isolated molecules, atoms numbered as in the SMILES, hydrogens last, ±0.1 kcal/mol)

### COC(=O)[C@H]1C=CCC[C@H]1C(C)(C)C

conformer,shape,energy above the lowest (kcal/mol)
1,C1-O2-C3-O4 -1°; O2-C3-C5-C6 123°; C9-C10-C11-C12 52°,0.00
2,C1-O2-C3-O4 1°; O2-C3-C5-C6 -57°; C9-C10-C11-C12 175°,0.22

### COC(=O)[C@H]1C=CCC[C@@H]1C(C)(C)C

conformer,shape,energy above the lowest (kcal/mol)
1,C1-O2-C3-O4 1°; O2-C3-C5-C6 88°; C9-C10-C11-C12 -173°,0.00
2,C1-O2-C3-O4 1°; O2-C3-C5-C6 -82°; C9-C10-C11-C12 -51°,0.82
3,C1-O2-C3-O4 1°; O2-C3-C5-C6 66°; C9-C10-C11-C12 43°,1.66

### N#Cc1cccc2nncc(C#CS(N)(=O)=O)c12

conformer,shape,energy above the lowest (kcal/mol)
1,C13-S14-N15-H23 57°; hydrogen bond N15-H···N1 2.18 Å,0.00
2,C13-S14-N15-H23 69°,5.61

### CS(=O)(=O)COc1cccc(C(=O)O)c1

conformer,shape,energy above the lowest (kcal/mol)
1,C1-S2-C5-O6 -53°; S2-C5-O6-C7 -97°; C5-O6-C7-C8 21°; C10-C11-C12-O13 -180°; C11-C12-O14-H24 -180°,0.00
2,C1-S2-C5-O6 -54°; S2-C5-O6-C7 -97°; C5-O6-C7-C8 22°; C10-C11-C12-O13 1°; C11-C12-O14-H24 -180°,0.10
3,C1-S2-C5-O6 57°; S2-C5-O6-C7 178°; C5-O6-C7-C8 180°; C10-C11-C12-O13 180°; C11-C12-O14-H24 180°,0.72
4,C1-S2-C5-O6 -57°; S2-C5-O6-C7 -178°; C5-O6-C7-C8 -178°; C10-C11-C12-O13 1°; C11-C12-O14-H24 180°,1.02

### C=C(C)CC(=O)O[C@H](C)CP(C)C

conformer,shape,energy above the lowest (kcal/mol)
1,C1-C2-C4-C5 -118°; C2-C4-C5-O6 -97°; C4-C5-O7-C8 -177°; C5-O7-C8-C9 -159°; O7-C8-C10-P11 -167°,0.00
2,C1-C2-C4-C5 114°; C2-C4-C5-O6 -7°; C4-C5-O7-C8 179°; C5-O7-C8-C9 -157°; O7-C8-C10-P11 -168°,0.04
3,C1-C2-C4-C5 -115°; C2-C4-C5-O6 -70°; C4-C5-O7-C8 179°; C5-O7-C8-C9 -153°; O7-C8-C10-P11 64°,0.54
4,C1-C2-C4-C5 -116°; C2-C4-C5-O6 73°; C4-C5-O7-C8 179°; C5-O7-C8-C9 -158°; O7-C8-C10-P11 -167°,0.59
5,C1-C2-C4-C5 -113°; C2-C4-C5-O6 3°; C4-C5-O7-C8 -178°; C5-O7-C8-C9 -83°; O7-C8-C10-P11 -171°,0.64

### C#C[C@H]1[C@H](N(C[C@H](O)F)C(C)=O)C[C@]2(B(O)O)NCCC[C@H]12

conformer,shape,energy above the lowest (kcal/mol)
1,C3-C4-N5-C6 112°; C4-N5-C6-C7 81°; N5-C6-C7-O8 50°; C6-C7-O8-H29 -50°; C4-N5-C10-C11 177°; C13 on C14 equatorial; B15 on C14 axial; C3 on C22 axial; hydrogen bond O17-H···N18 2.12 Å; hydrogen bond N18-H···O12 2.11 Å,0.00
2,C3-C4-N5-C6 120°; C4-N5-C6-C7 76°; N5-C6-C7-O8 -175°; C6-C7-O8-H29 -53°; C4-N5-C10-C11 -179°; C13 on C14 equatorial; B15 on C14 axial; C3 on C22 axial; hydrogen bond O16-H···N18 2.12 Å; hydrogen bond N18-H···O12 2.08 Å,1.63
3,C3-C4-N5-C6 115°; C4-N5-C6-C7 78°; N5-C6-C7-O8 -178°; C6-C7-O8-H29 173°; C4-N5-C10-C11 -180°; hydrogen bond O16-H···N18 2.19 Å,4.05
4,C3-C4-N5-C6 -16°; C4-N5-C6-C7 -89°; N5-C6-C7-O8 -176°; C6-C7-O8-H29 174°; C4-N5-C10-C11 -178°; C13 on C14 equatorial; B15 on C14 axial; C3 on C22 axial; hydrogen bond O16-H···N18 2.13 Å,4.22
5,C3-C4-N5-C6 -67°; C4-N5-C6-C7 -101°; N5-C6-C7-O8 -55°; C6-C7-O8-H29 -21°; C4-N5-C10-C11 0°; hydrogen bond O8-H···O12 1.87 Å,8.69